Distorted molecules, calculated positions (Å), relaxed positions (Å), forces (eV/Å, ±0.009) and work on the way back, half of force times distance (eV). Atoms in the order of the SMILES, hydrogens last

CS(=O)(=O)C/C(=N\O)C1CCC1

atom x y z x0 y0 z0 Fx Fy Fz work
C1 1.985 -0.547 -2.585 1.951 -0.626 -2.526 -3.481 -6.538 6.190 0.500
S2 0.111 -0.260 -2.431 0.267 -0.101 -2.527 15.317 16.867 7.910 2.156
O3 0.273 1.302 -2.375 0.240 1.310 -2.269 -1.933 -3.819 1.961 0.121
O4 -0.182 -0.513 -3.636 -0.372 -0.627 -3.695 -8.223 -7.093 -17.034 1.688
C5 -0.215 -0.858 -1.043 -0.456 -0.934 -1.121 -13.793 -6.591 -12.794 2.411
C6 0.175 -0.634 0.062 0.126 -0.500 0.191 3.799 8.825 15.278 1.484
N7 1.040 -1.254 0.666 1.050 -1.140 0.805 2.051 -0.498 3.792 0.245
O8 1.533 -2.347 0.047 1.475 -2.274 0.087 -2.920 1.840 -5.913 0.034
C9 -0.388 0.766 0.737 -0.428 0.723 0.836 0.588 -5.630 3.709 0.293
C10 0.009 1.160 2.289 0.002 1.116 2.261 0.911 1.999 -3.680 0.004
C11 -1.563 1.498 2.384 -1.454 1.560 2.521 3.208 1.428 3.591 0.465
C12 -1.829 0.609 1.213 -1.896 0.663 1.343 -2.066 -2.249 2.680 0.183
H13 2.440 -0.308 -1.617 2.426 -0.302 -1.605 0.309 0.212 -0.688 -0.006
H14 2.287 -0.147 -3.417 2.402 -0.139 -3.387 1.500 2.694 -4.278 0.033
H15 2.005 -1.745 -2.692 1.985 -1.706 -2.626 0.488 2.434 0.174 0.048
H16 -1.551 -0.476 -1.153 -1.508 -0.652 -1.186 2.769 -1.145 0.362 0.154
H17 -0.259 -1.877 -1.394 -0.349 -2.001 -1.291 -0.162 -1.436 0.651 0.130
H18 1.930 -2.708 0.723 2.102 -2.669 0.696 3.605 -3.458 5.131 0.173
H19 -0.282 1.480 0.059 -0.317 1.560 0.145 0.546 3.197 -2.903 -0.007
H20 0.151 0.220 2.726 0.261 0.232 2.840 0.691 -1.146 1.078 0.093
H21 0.998 1.901 2.349 0.793 1.854 2.359 -2.989 -1.797 0.258 0.350
H22 -1.852 1.303 3.432 -1.881 1.350 3.498 -0.589 -0.565 -0.699 -0.028
H23 -1.670 2.586 2.353 -1.597 2.612 2.286 -0.392 -0.193 -1.058 0.019
H24 -2.293 -0.457 1.692 -2.146 -0.341 1.684 1.918 2.395 -1.665 0.287
H25 -2.663 1.051 0.773 -2.678 1.031 0.681 -1.152 0.267 -2.054 0.100

Sum of the work: 10.930 eV. Energy above the relaxed shape: 11.073 eV

C=C[C@H](C#N)O/C=C\COC

atom x y z x0 y0 z0 Fx Fy Fz work
C1 -1.742 0.959 3.059 -1.742 0.959 3.059 2.340 2.340 -0.883 0.000
C2 -0.897 1.713 2.236 -0.978 1.620 2.197 -7.282 -8.000 -2.016 0.706
C3 -0.961 1.387 0.715 -0.961 1.387 0.715 0.749 0.992 1.004 0.000
C4 -1.853 0.282 0.308 -1.853 0.282 0.308 0.083 0.165 0.474 0.000
N5 -2.535 -0.594 -0.014 -2.535 -0.594 -0.014 -0.006 -0.015 -0.056 0.000
O6 0.374 1.100 0.335 0.374 1.100 0.335 0.004 -0.049 -0.226 0.000
C7 0.588 1.172 -1.022 0.588 1.172 -1.022 0.042 -0.061 0.011 0.000
C8 1.403 0.329 -1.647 1.403 0.329 -1.647 0.002 0.010 -0.042 0.000
C9 2.095 -0.833 -1.005 2.095 -0.833 -1.005 -0.014 -0.009 0.010 0.000
O10 1.806 -2.048 -1.670 1.806 -2.048 -1.670 -0.010 0.005 0.002 0.000
C11 0.480 -2.477 -1.436 0.480 -2.477 -1.436 0.017 -0.016 -0.018 0.000
H12 -1.707 1.190 4.113 -1.707 1.190 4.113 -0.147 -0.128 0.142 0.000
H13 -2.417 0.179 2.737 -2.417 0.179 2.737 0.175 0.128 -0.276 0.000
H14 -0.297 2.396 2.523 -0.297 2.396 2.523 4.062 4.643 1.972 0.000
H15 -1.301 2.290 0.194 -1.301 2.290 0.194 -0.016 -0.043 -0.119 0.000
H16 0.079 1.987 -1.525 0.079 1.987 -1.525 -0.011 0.021 -0.010 0.000
H17 1.566 0.484 -2.706 1.566 0.484 -2.706 -0.001 -0.002 0.018 0.000
H18 1.820 -0.898 0.051 1.820 -0.898 0.051 -0.001 0.000 0.002 0.000
H19 3.175 -0.711 -1.071 3.175 -0.711 -1.071 0.025 0.005 -0.010 0.000
H20 0.301 -2.628 -0.368 0.301 -2.628 -0.368 -0.002 -0.003 0.016 0.000
H21 -0.253 -1.760 -1.811 -0.253 -1.760 -1.811 -0.006 0.015 -0.005 0.000
H22 0.356 -3.421 -1.959 0.356 -3.421 -1.959 -0.001 0.006 0.009 0.000

Sum of the work: 0.706 eV. Energy above the relaxed shape: 0.658 eV

N#CC[C@H]1CCC=C[C@H]1c1ccc(C#N)cc1

atom x y z x0 y0 z0 Fx Fy Fz work
N1 2.249 -2.268 -2.403 2.249 -2.232 -2.466 -4.636 0.965 0.588 -0.001
C2 1.094 -1.996 -2.184 1.173 -1.986 -2.121 7.226 -1.435 -1.287 0.238
C3 -0.140 -1.566 -1.701 -0.171 -1.618 -1.681 -3.513 -3.374 0.090 0.143
C4 -0.391 -0.155 -1.733 -0.397 -0.105 -1.720 -0.622 5.102 -0.113 0.129
C5 -1.873 0.281 -1.419 -1.840 0.226 -1.360 2.434 -2.271 4.646 0.240
C6 -2.133 1.694 -1.629 -2.130 1.701 -1.615 0.670 1.447 2.456 0.023
C7 -1.002 2.556 -1.095 -1.014 2.585 -1.142 -3.063 1.248 -1.330 0.068
C8 0.164 2.115 -0.772 0.192 2.135 -0.793 3.598 0.164 0.602 0.046
C9 0.610 0.701 -0.853 0.591 0.684 -0.833 -2.474 -1.664 1.803 0.056
C10 0.722 0.071 0.586 0.745 0.113 0.564 -0.585 2.510 -2.230 0.071
C11 1.780 -0.703 0.822 1.796 -0.763 0.849 1.347 -2.358 2.031 0.109
C12 1.919 -1.291 2.111 1.938 -1.326 2.109 2.499 -1.911 -0.873 0.058
C13 1.050 -1.016 3.109 1.023 -1.010 3.113 -1.822 0.748 1.132 0.029
C14 1.146 -1.585 4.443 1.159 -1.587 4.420 0.623 -0.683 1.074 -0.008
N15 1.297 -2.047 5.516 1.263 -2.054 5.475 -0.394 0.819 -1.839 0.042
C16 -0.028 -0.122 2.836 -0.022 -0.123 2.851 0.073 -0.547 2.159 0.017
C17 -0.145 0.435 1.614 -0.151 0.433 1.587 -0.303 0.034 -0.885 0.013
H18 -0.946 -2.125 -2.289 -0.891 -2.113 -2.333 0.855 0.736 0.457 0.018
H19 -0.265 -2.033 -0.707 -0.322 -2.004 -0.672 0.091 0.505 -0.043 0.004
H20 -0.221 0.316 -2.721 -0.220 0.232 -2.747 0.086 -0.793 -0.058 0.034
H21 -2.043 -0.046 -0.260 -2.014 -0.019 -0.310 0.198 0.842 -2.491 0.077
H22 -2.499 -0.318 -1.954 -2.521 -0.394 -1.946 -1.808 -1.671 -1.531 0.077
H23 -3.049 2.036 -1.161 -3.062 1.994 -1.129 -0.274 -0.197 0.387 0.012
H24 -2.315 1.877 -2.620 -2.285 1.868 -2.685 -0.048 0.640 -2.747 0.086
H25 -1.235 3.621 -1.067 -1.210 3.650 -1.098 0.250 -0.195 0.139 -0.002
H26 0.970 2.830 -0.471 0.943 2.833 -0.444 -0.878 -0.590 -0.079 0.010
H27 1.561 0.608 -1.282 1.575 0.616 -1.306 1.450 0.061 -0.660 0.018
H28 2.473 -0.995 0.063 2.510 -1.010 0.074 0.306 0.031 -0.377 0.003
H29 2.729 -2.077 2.328 2.754 -2.002 2.319 -1.118 1.487 -0.536 0.044
H30 -0.722 0.108 3.662 -0.718 0.130 3.637 0.397 -0.029 -0.615 0.008
H31 -0.901 1.144 1.374 -0.943 1.144 1.399 -0.560 0.378 0.133 0.013

Sum of the work: 1.673 eV. Energy above the relaxed shape: 1.650 eV

COc1ccc(C[C@H](CO)OC(C)=O)cc1

atom x y z x0 y0 z0 Fx Fy Fz work
C1 -5.219 0.998 -0.820 -5.314 0.996 -0.865 -6.898 2.195 -6.155 0.464
O2 -4.601 0.754 0.253 -4.638 0.752 0.353 0.188 -0.671 5.121 0.253
C3 -3.431 0.266 0.155 -3.341 0.355 0.267 7.868 -0.570 1.723 0.425
C4 -2.544 0.164 -1.043 -2.638 0.208 -0.926 -12.053 2.578 1.908 0.735
C5 -1.313 -0.030 -0.891 -1.307 -0.208 -0.895 8.083 -4.340 0.593 0.409
C6 -0.663 -0.500 0.242 -0.664 -0.487 0.305 -1.951 3.283 3.199 0.123
C7 0.794 -0.892 0.325 0.781 -0.908 0.343 -1.555 3.614 3.672 0.014
C8 1.782 0.336 0.496 1.696 0.297 0.525 -3.733 -0.272 3.189 0.212
C9 1.690 1.189 -0.760 1.711 1.260 -0.660 1.957 3.287 4.969 0.386
O10 1.598 0.667 -1.942 1.635 0.665 -1.932 1.812 -4.286 -4.012 0.018
O11 3.069 -0.088 1.004 3.022 -0.130 0.963 -0.438 -0.318 -1.638 0.051
C12 3.831 -0.740 0.138 3.834 -0.779 0.131 2.953 -1.513 -1.218 0.038
C13 5.120 -1.289 0.866 5.061 -1.264 0.845 -4.506 -0.719 0.538 0.118
O14 3.725 -0.912 -1.091 3.619 -0.966 -1.046 -1.013 0.818 2.196 0.081
C15 -1.476 -0.157 1.513 -1.387 -0.331 1.492 8.954 -4.653 -1.124 0.815
C16 -2.726 0.124 1.489 -2.707 0.083 1.481 -5.467 0.550 -3.098 -0.051
H17 -6.361 1.247 -0.518 -6.328 1.268 -0.596 2.499 -0.413 -0.902 0.072
H18 -4.842 1.883 -1.414 -4.850 1.816 -1.417 -0.133 -0.698 0.594 0.023
H19 -5.294 0.137 -1.536 -5.330 0.103 -1.492 0.140 0.477 0.501 0.000
H20 -3.175 0.313 -1.928 -3.103 0.414 -1.877 1.244 -0.134 -0.271 0.031
H21 -0.751 -0.425 -1.674 -0.757 -0.301 -1.821 0.846 0.537 -2.273 0.198
H22 0.912 -1.548 1.135 0.947 -1.581 1.185 0.307 -0.891 1.253 0.051
H23 1.212 -1.272 -0.457 1.049 -1.435 -0.570 1.398 -3.126 -5.162 0.432
H24 1.311 0.852 1.466 1.363 0.866 1.393 1.346 -0.305 -2.327 0.118
H25 0.890 1.877 -0.491 0.826 1.889 -0.567 -0.638 -0.198 -0.670 0.045
H26 2.557 1.859 -0.617 2.590 1.907 -0.565 0.276 0.139 -0.433 -0.003
H27 2.393 -0.038 -2.061 2.362 0.030 -1.972 -2.407 2.322 0.602 0.143
H28 5.400 -0.449 1.399 5.482 -0.467 1.453 1.273 1.456 1.213 0.072
H29 4.693 -2.030 1.637 4.781 -2.078 1.511 1.167 0.726 -1.337 0.118
H30 5.805 -1.617 0.142 5.784 -1.618 0.120 0.801 -0.705 -0.523 -0.002
H31 -0.845 -0.591 2.388 -0.909 -0.549 2.440 -1.712 1.335 -0.757 0.063
H32 -3.316 0.042 2.366 -3.269 0.196 2.396 -0.612 0.497 0.630 0.033

Sum of the work: 5.486 eV. Energy above the relaxed shape: 5.543 eV